# Bond lengths and angles (computed, isolated molecules, atoms numbered as in the SMILES, hydrogens last)

## CSC1=C[C@H]2CC[C@@H]1C2

bond: length (Å)
- C1-S2: 1.796
- S2-C3: 1.733
- C3=C4: 1.345
- C4-C5: 1.515
- C5-C6: 1.554
- C6-C7: 1.552
- C7-C8: 1.552
- C8-C9: 1.535
- C8-C3: 1.517
- C9-C5: 1.536
- C1-H10: 1.088
- C1-H11: 1.087
- C1-H12: 1.088
- C4-H13: 1.079
- C5-H14: 1.087
- C6-H15: 1.088
- C6-H16: 1.090
- C7-H17: 1.088
- C7-H18: 1.090
- C8-H19: 1.087
- C9-H20: 1.088
- C9-H21: 1.091

angle: value (degrees)
- C1-S2-C3: 100.3
- S2-C3-C4: 131.6
- S2-C3-C8: 120.3
- C4-C3-C8: 107.6
- C3-C4-C5: 106.8
- C4-C5-C6: 106.5
- C4-C5-C9: 100.5
- C6-C5-C9: 100.5
- C5-C6-C7: 102.7
- C6-C7-C8: 102.9
- C7-C8-C9: 100.8
- C7-C8-C3: 105.5
- C9-C8-C3: 100.1
- C8-C9-C5: 93.8

## FC(F)(F)C1=C[C@H]2CC[C@@H]1C2

bond: length (Å)
- F1-C2: 1.345
- C2-F3: 1.342
- C2-F4: 1.336
- C2-C5: 1.481
- C5=C6: 1.337
- C6-C7: 1.511
- C7-C8: 1.556
- C8-C9: 1.552
- C9-C10: 1.553
- C10-C11: 1.537
- C10-C5: 1.513
- C11-C7: 1.538
- C6-H12: 1.079
- C7-H13: 1.086
- C8-H14: 1.088
- C8-H15: 1.089
- C9-H16: 1.089
- C9-H17: 1.087
- C10-H18: 1.086
- C11-H19: 1.088
- C11-H20: 1.090

angle: value (degrees)
- F1-C2-F3: 106.3
- F1-C2-F4: 107.3
- F1-C2-C5: 111.4
- F3-C2-F4: 107.2
- F3-C2-C5: 111.8
- F4-C2-C5: 112.5
- C2-C5-C6: 127.1
- C2-C5-C10: 124.2
- C6-C5-C10: 108.3
- C5-C6-C7: 106.8
- C6-C7-C8: 105.6
- C6-C7-C11: 100.5
- C8-C7-C11: 100.5
- C7-C8-C9: 103.0

## N#Cc1ccc(C2=C[C@H]3CC[C@@H]2C3)cc1

bond: length (Å)
- N1#C2: 1.158
- C2-C3: 1.433
- C3:C4: 1.399
- C4:C5: 1.383
- C5:C6: 1.402
- C6-C7: 1.461
- C7=C8: 1.348
- C8-C9: 1.509
- C9-C10: 1.556
- C10-C11: 1.552
- C11-C12: 1.554
- C12-C13: 1.535
- C6:C14: 1.399
- C14:C15: 1.387
- C15:C3: 1.394
- C12-C7: 1.518
- C13-C9: 1.536
- C4-H16: 1.080
- C5-H17: 1.081
- C8-H18: 1.081
- C9-H19: 1.086
- C10-H20: 1.088
- C10-H21: 1.090
- C11-H22: 1.089
- C11-H23: 1.090
- C12-H24: 1.087
- C13-H25: 1.088
- C13-H26: 1.091
- C14-H27: 1.081
- C15-H28: 1.080

angle: value (degrees)
- N1-C2-C3: 179.9
- C2-C3-C4: 120.1
- C2-C3-C15: 120.0
- C4-C3-C15: 119.9
- C3-C4-C5: 119.8
- C4-C5-C6: 121.0
- C5-C6-C7: 121.0
- C5-C6-C14: 118.4
- C7-C6-C14: 120.6
- C6-C7-C8: 128.1
- C6-C7-C12: 124.8
- C8-C7-C12: 106.6
- C7-C8-C9: 107.8
- C8-C9-C10: 105.8

## NC1=C[C@H]2CC[C@@H]1C2

bond: length (Å)
- N1-C2: 1.390
- C2=C3: 1.344
- C3-C4: 1.516
- C4-C5: 1.553
- C5-C6: 1.553
- C6-C7: 1.554
- C7-C8: 1.534
- C7-C2: 1.511
- C8-C4: 1.536
- N1-H9: 1.007
- N1-H10: 1.006
- C3-H11: 1.080
- C4-H12: 1.087
- C5-H13: 1.088
- C5-H14: 1.091
- C6-H15: 1.090
- C6-H16: 1.089
- C7-H17: 1.088
- C8-H18: 1.088
- C8-H19: 1.092

angle: value (degrees)
- N1-C2-C3: 130.8
- N1-C2-C7: 121.3
- C3-C2-C7: 107.8
- C2-C3-C4: 106.6
- C3-C4-C5: 107.1
- C3-C4-C8: 100.5
- C5-C4-C8: 100.3
- C4-C5-C6: 102.5
- C5-C6-C7: 102.9
- C6-C7-C8: 100.5
- C6-C7-C2: 105.7
- C8-C7-C2: 100.4
- C7-C8-C4: 93.6

## NCC1=C[C@H]2CC[C@@H]1C2

bond: length (Å)
- N1-C2: 1.456
- C2-C3: 1.495
- C3=C4: 1.341
- C4-C5: 1.514
- C5-C6: 1.554
- C6-C7: 1.552
- C7-C8: 1.554
- C8-C9: 1.535
- C8-C3: 1.517
- C9-C5: 1.536
- N1-H10: 1.012
- N1-H11: 1.012
- C2-H12: 1.094
- C2-H13: 1.093
- C4-H14: 1.081
- C5-H15: 1.087
- C6-H16: 1.088
- C6-H17: 1.090
- C7-H18: 1.090
- C7-H19: 1.089
- C8-H20: 1.088
- C9-H21: 1.089
- C9-H22: 1.092

angle: value (degrees)
- N1-C2-C3: 116.8
- C2-C3-C4: 129.6
- C2-C3-C8: 123.1
- C4-C3-C8: 106.9
- C3-C4-C5: 107.6
- C4-C5-C6: 106.1
- C4-C5-C9: 100.3
- C6-C5-C9: 100.4
- C5-C6-C7: 102.7
- C6-C7-C8: 102.9
- C7-C8-C9: 100.5
- C7-C8-C3: 105.7
- C9-C8-C3: 100.7
- C8-C9-C5: 93.7

## OC1=C[C@H]2CC[C@@H]1C2

bond: length (Å)
- O1-C2: 1.357
- C2=C3: 1.340
- C3-C4: 1.517
- C4-C5: 1.553
- C5-C6: 1.553
- C6-C7: 1.555
- C7-C8: 1.535
- C7-C2: 1.504
- C8-C4: 1.537
- O1-H9: 0.961
- C3-H10: 1.080
- C4-H11: 1.086
- C5-H12: 1.090
- C5-H13: 1.088
- C6-H14: 1.088
- C6-H15: 1.089
- C7-H16: 1.086
- C8-H17: 1.091
- C8-H18: 1.088

angle: value (degrees)
- O1-C2-C3: 131.4
- O1-C2-C7: 119.2
- C3-C2-C7: 109.0
- C2-C3-C4: 105.7
- C3-C4-C5: 106.9
- C3-C4-C8: 100.7
- C5-C4-C8: 100.3
- C4-C5-C6: 102.7
- C5-C6-C7: 103.0
- C6-C7-C8: 100.5
- C6-C7-C2: 105.5
- C8-C7-C2: 99.8
- C7-C8-C4: 93.8